Effects of one substituent (calculated, isolated molecules, 298.15 K, ±0.02 eV)

Bond dissociation enthalpy

substituent,molecule,product,bond dissociation enthalpy (eV)
phenyl,biphenyl (c1ccc(-c2ccccc2)cc1),[c]1ccccc1-c1ccccc1 + [H],4.880
aminomethyl,aminomethylbenzene (NCc1ccccc1),NCc1[c]cccc1 + [H],4.873
vinyl,styrene (C=Cc1ccccc1),C=Cc1[c]cccc1 + [H],4.862
dimethylamino,dimethylaminobenzene (CN(C)c1ccccc1),CN(C)c1[c]cccc1 + [H],4.819
2-hydroxyethyl,(2-hydroxyethyl)benzene (OCCc1ccccc1),OCCc1[c]cccc1 + [H],4.880
4-nitrophenyl,(4-nitrophenyl)benzene (O=[N+]([O-])c1ccc(-c2ccccc2)cc1),O=[N+]([O-])c1ccc(-c2[c]cccc2)cc1 + [H],4.883
methylsulfonyl,methylsulfonylbenzene (CS(=O)(=O)c1ccccc1),CS(=O)(=O)c1[c]cccc1 + [H],4.963
carboxy,benzoic acid (O=C(O)c1ccccc1),O=C(O)c1[c]cccc1 + [H],4.936
cyano,benzonitrile (N#Cc1ccccc1),N#Cc1[c]cccc1 + [H],4.966
cyclopropyl,cyclopropylbenzene (c1ccc(C2CC2)cc1),[c]1ccccc1C1CC1 + [H],4.857
cyanomethyl,cyanomethylbenzene (N#CCc1ccccc1),N#CCc1[c]cccc1 + [H],4.903
4-chlorophenyl,(4-chlorophenyl)benzene (Clc1ccc(-c2ccccc2)cc1),Clc1ccc(-c2[c]cccc2)cc1 + [H],4.879
4-aminophenyl,(4-aminophenyl)benzene (Nc1ccc(-c2ccccc2)cc1),Nc1ccc(-c2[c]cccc2)cc1 + [H],4.871
ethynyl,ethynylbenzene (C#Cc1ccccc1),C#Cc1[c]cccc1 + [H],4.941
2-furyl,(2-furyl)benzene (c1ccc(-c2ccco2)cc1),[c]1ccccc1-c1ccco1 + [H],4.888
propynyl,propynylbenzene (CC#Cc1ccccc1),CC#Cc1[c]cccc1 + [H],4.932
mercapto,thiophenol (Sc1ccccc1),Sc1[c]cccc1 + [H],4.891
isopropyl,isopropylbenzene (CC(C)c1ccccc1),CC(C)c1[c]cccc1 + [H],4.852
tert-butyl,tert-butylbenzene (CC(C)(C)c1ccccc1),CC(C)(C)c1[c]cccc1 + [H],4.823
carboxymethyl,carboxymethylbenzene (O=C(O)Cc1ccccc1),O=C(O)Cc1[c]cccc1 + [H],4.900

substituent,molecule,product,bond dissociation enthalpy (eV)
acetamido,C=Cc1nccc(NC(C)=O)n1,C=Cc1nc[c]c(NC(C)=O)n1 + [H],5.012
bromo,C=Cc1nccc(Br)n1,C=Cc1nc[c]c(Br)n1 + [H],5.027
H,C=Cc1ncccn1,C=Cc1nc[c]cn1 + [H],4.974
acetyl,C=Cc1nccc(C(C)=O)n1,C=Cc1nc[c]c(C(C)=O)n1 + [H],5.057
cyano,C=Cc1nccc(C#N)n1,C=Cc1nc[c]c(C#N)n1 + [H],5.040
amino,C=Cc1nccc(N)n1,C=Cc1nc[c]c(N)n1 + [H],4.962
carbamoyl,C=Cc1nccc(C(N)=O)n1,C=Cc1nc[c]c(C(N)=O)n1 + [H],5.081
aminomethyl,C=Cc1nccc(CN)n1,C=Cc1nc[c]c(CN)n1 + [H],4.966
dihydroxyboryl,C=Cc1nccc(B(O)O)n1,C=Cc1nc[c]c(B(O)O)n1 + [H],4.990
fluoromethyl,C=Cc1nccc(CF)n1,C=Cc1nc[c]c(CF)n1 + [H],5.033
fluoro,C=Cc1nccc(F)n1,C=Cc1nc[c]c(F)n1 + [H],5.061

Proton affinity

substituent,molecule,product,proton affinity (eV)
cyclopropyl,S=C(NBr)NC1CC1,[SH+]=C(NBr)NC1CC1,9.368
ethyl,CCNC(=S)NBr,CCNC(=[SH+])NBr,9.286
2-oxopropyl,CC(=O)CNC(=S)NBr,CC(=O)CNC(=[SH+])NBr,9.277
methylsulfinyl,CS(=O)NC(=S)NBr,CS(=O)NC(=[SH+])NBr,9.093
H,NC(=S)NBr,NC(=[SH+])NBr,9.088
chloromethyl,S=C(NBr)NCCl,[SH+]=C(NBr)NCCl,9.115